# Geometry (computed, isolated molecules, Å, at the energy minimum)

20
C5H9ClO3S2
O -1.011 -1.470 2.148
C -1.601 0.765 -1.726
H -0.132 -1.184 -0.389
C 1.093 0.825 -1.654
H 2.320 -0.423 1.755
H 1.653 -2.050 1.387
H 2.009 1.388 -1.788
Cl 1.332 -0.721 -2.579
H -2.289 -0.118 0.116
C -0.164 -0.193 0.071
S -0.250 1.804 -2.330
O -0.056 0.795 2.513
H -1.612 -0.168 -2.290
S -0.029 -0.469 1.844
C -1.471 0.514 -0.231
H -2.513 1.313 -1.950
H 1.659 -1.446 3.068
C 1.578 -1.169 2.019
O 0.985 0.550 -0.301
H -1.500 1.456 0.316
SMILES: CS(=O)(=O)[C@H]1CCS[C@H](Cl)O1

37
C12H18N2O5
C -1.028 -2.393 3.156
H 3.034 -0.219 -0.981
H -0.578 0.231 -2.059
H -0.597 2.136 0.918
C -1.598 1.726 1.084
O -1.550 0.305 1.163
H 1.764 2.087 -0.220
H 2.197 -0.145 -3.263
H 0.430 0.169 0.303
H -2.154 1.591 -0.979
O -0.375 -3.586 2.918
H 2.841 2.062 -1.599
O 1.226 -4.344 1.508
H 1.791 -3.920 0.810
C -2.530 2.047 -0.059
C -0.556 -1.427 2.333
C 1.908 1.657 -1.211
N 1.213 -0.367 -0.033
H -3.824 0.682 0.361
C 1.319 -1.629 0.414
H -0.055 2.532 -1.709
N -0.868 -0.054 2.396
O -3.852 1.630 0.212
C 0.740 1.959 -2.184
C 0.440 -2.049 1.495
H -1.748 -2.398 3.952
H 1.098 2.555 -3.022
O 2.141 -2.436 -0.056
H 1.214 -1.392 -2.487
H -2.562 3.126 -0.203
H -1.571 0.078 3.120
C 0.483 -3.348 1.922
H -1.998 2.136 2.014
C 2.017 0.129 -1.141
C 1.452 -0.331 -2.486
C 0.247 0.587 -2.680
H -0.110 0.615 -3.707
SMILES: O=C(NC1CCCC1)c1c(NOCCO)coc1O

18
C6H10OS
C -0.081 -0.331 0.319
H -1.089 -0.452 0.716
H 1.507 0.910 1.207
H -0.720 -2.564 1.799
H 0.947 -3.358 1.707
C 0.500 1.014 0.808
H -0.980 -0.669 -1.661
C -0.155 -0.128 -1.202
O 0.585 1.881 -0.327
H -0.140 1.463 1.568
C -0.262 1.383 -1.326
C 0.303 -2.531 1.448
S -2.016 1.867 -1.093
C 0.747 -1.507 0.720
H -1.784 3.184 -1.118
H 0.777 -0.447 -1.672
H 1.779 -1.499 0.381
H 0.082 1.783 -2.275
SMILES: C=C[C@H]1CO[C@H](S)C1

13
C4H5NO3
O 0.396 -1.430 -1.000
O -1.961 -0.065 -0.445
H 0.145 1.519 -0.948
N -0.705 -1.073 2.583
O 2.280 -0.230 -0.870
H -1.516 1.404 0.842
C -1.065 0.481 0.482
H 0.954 1.280 0.599
C 0.296 0.812 -0.131
H 2.625 -1.044 -1.260
C -0.882 -0.399 1.661
C 0.965 -0.408 -0.701
H -1.531 -0.848 -0.812
SMILES: N#C[C@H](O)CC(=O)O

34
C11H12FN7O3
N 1.430 3.211 0.005
C 1.223 -1.659 2.908
H -2.936 2.796 -0.272
H 2.620 2.966 -1.636
O 0.804 -0.448 4.831
H 0.206 -2.181 -3.627
H -1.451 1.067 0.509
C 1.317 1.125 0.349
H 1.118 -2.078 -2.118
N 2.114 2.521 -0.890
H 0.154 -1.824 2.825
N 2.087 1.213 -0.723
C -0.741 -1.001 -2.120
N 0.907 2.326 0.809
F -1.720 -0.902 -4.252
N -3.266 2.228 -1.034
H 0.347 -0.859 5.567
C 1.663 -0.436 2.118
O 2.567 0.268 2.485
H -3.615 2.786 -1.795
C -1.511 0.654 -0.489
H -0.304 -3.101 -2.210
C 0.184 -1.017 0.195
H 2.530 -1.177 4.344
N 0.959 -0.098 0.933
C -0.702 -0.422 -0.845
C 0.120 -2.156 -2.545
H -3.134 1.037 -3.441
N 1.582 -1.541 4.304
C -1.638 -0.414 -3.001
O 0.234 -2.203 0.420
H 1.721 -2.534 2.492
C -2.461 0.652 -2.688
C -2.407 1.201 -1.408
SMILES: Cc1c(F)cc(N)cc1C(=O)N(C(=O)CNO)c1nn[nH]n1

41
C13H20N4O3S
C -0.561 0.156 1.877
N 1.942 1.427 -3.776
H 0.295 1.761 0.740
C 2.754 1.749 -4.780
C -0.518 0.343 -0.645
H -1.325 -1.364 -1.673
H 1.012 0.250 -2.145
O 1.639 -1.895 1.272
O 0.062 -3.766 1.646
H -1.494 0.716 1.971
H 0.050 -2.803 4.262
C 0.199 0.678 0.659
C -1.596 -1.630 0.440
C -0.779 -1.152 -0.754
H 3.505 1.023 -5.061
H 0.171 -1.688 -0.801
H -2.833 -1.419 4.644
H 0.167 4.271 -3.812
C 0.922 3.558 -4.111
H 1.199 0.250 0.628
H -1.468 0.881 -0.679
C 0.881 -2.396 3.698
C 2.648 2.965 -5.445
O -0.740 2.847 -1.936
S 0.501 -2.437 1.969
H -1.788 -2.702 0.377
H -2.655 0.063 3.701
C 1.026 2.339 -3.444
C -0.963 -1.321 1.800
C 0.087 2.029 -2.311
N 1.733 3.879 -5.118
H 3.317 3.208 -6.260
H 0.014 0.356 2.783
N 0.246 0.800 -1.787
H -2.562 -1.114 0.440
H -2.679 -2.191 2.478
H -1.268 -0.640 4.537
H 1.765 -3.024 3.791
N -1.857 -1.751 2.858
C -2.169 -0.878 3.974
H 1.120 -1.378 3.994
SMILES: CN[C@@]1(S(C)(=O)=O)CC[C@H](NC(=O)c2cnccn2)CC1